## Enthalpies of homolysis, computed (gas phase, 298.15 K, machine-learned potential, ±0.5 kcal/mol)

### O=CC1CC(S)CO1

| bond | radicals formed | enthalpy of homolysis (kcal/mol) |
| --- | --- | --- |
| C-S | O=CC1C[CH]CO1 + [SH] | 73.2 |
| C-C | [CH]=O + SC1C[CH]OC1 | 77.7 |
| C-H | O=C[C]1CC(S)CO1 + [H] | 79.6 |
| S-H | O=CC1CC([S])CO1 + [H] | 87.7 |
| C-H | O=[C]C1CC(S)CO1 + [H] | 90.3 |
| C-H | O=CC1CC(S)[CH]O1 + [H] | 93.2 |
| C-H | O=CC1C[C](S)CO1 + [H] | 93.8 |
| C-H | O=CC1[CH]C(S)CO1 + [H] | 97.7 |

### C=Cc1cc2ccc(C(C)(C)C)cc2o1

| bond | radicals formed | enthalpy of homolysis (kcal/mol) |
| --- | --- | --- |
| C-C | C=Cc1cc2ccc([C](C)C)cc2o1 + [CH3] | 74.9 |
| C-C | C=Cc1cc2cc[c]cc2o1 + C[C](C)C | 98.7 |
| C-H | [CH2]C(C)(C)c1ccc2cc(C=C)oc2c1 + [H] | 102.0 |
| C-H | C=[C]c1cc2ccc(C(C)(C)C)cc2o1 + [H] | 103.9 |
| C-H | C=Cc1cc2c[c]c(C(C)(C)C)cc2o1 + [H] | 111.8 |
| C-H | [CH]=Cc1cc2ccc(C(C)(C)C)cc2o1 + [H] | 112.9 |
| C-H | C=Cc1cc2[c]cc(C(C)(C)C)cc2o1 + [H] | 113.1 |
| C-H | C=Cc1cc2ccc(C(C)(C)C)[c]c2o1 + [H] | 113.7 |
| C-H | C=Cc1[c]c2ccc(C(C)(C)C)cc2o1 + [H] | 120.1 |
| C-C | [CH]=C + CC(C)(C)c1ccc2c[c]oc2c1 | 126.4 |

### CC(=O)COC(=N)Cc1ccco1

| bond | radicals formed | enthalpy of homolysis (kcal/mol) |
| --- | --- | --- |
| C-O | [CH2]C(C)=O + N=C([O])Cc1ccco1 | 75.3 |
| C-C | CC(=O)CO[C]=N + [CH2]c1ccco1 | 80.7 |
| C-H | CC(=O)COC(=N)[CH]c1ccco1 + [H] | 82.0 |
| C-C | C[C]=O + [CH2]OC(=N)Cc1ccco1 | 82.2 |
| C-C | [CH3] + N=C(Cc1ccco1)OC[C]=O | 85.3 |
| C-H | CC(=O)[CH]OC(=N)Cc1ccco1 + [H] | 90.3 |
| C-H | [CH2]C(=O)COC(=N)Cc1ccco1 + [H] | 96.7 |
| C-O | CC(=O)C[O] + N=[C]Cc1ccco1 | 99.7 |
| N-H | CC(=O)COC(=[N])Cc1ccco1 + [H] | 101.9 |
| C-C | [CH2]C(=N)OCC(C)=O + [c]1ccco1 | 106.6 |
| C-H | CC(=O)COC(=N)Cc1cc[c]o1 + [H] | 119.9 |
| C-H | CC(=O)COC(=N)Cc1c[c]co1 + [H] | 120.0 |
| C-H | CC(=O)COC(=N)Cc1[c]cco1 + [H] | 120.2 |

### O=S(=O)(O)OCc1ccncc1

| bond | radicals formed | enthalpy of homolysis (kcal/mol) |
| --- | --- | --- |
| C-O | [O]S(=O)(=O)O + [CH2]c1ccncc1 | 77.1 |
| O-S | O=[S](=O)O + [O]Cc1ccncc1 | 83.7 |
| C-H | O=S(=O)(O)O[CH]c1ccncc1 + [H] | 88.4 |
| O-S | O=[S](=O)OCc1ccncc1 + [OH] | 92.9 |
| C-C | [CH2]OS(=O)(=O)O + [c]1ccncc1 | 102.7 |
| C-H | O=S(=O)(O)OCc1c[c]ncc1 + [H] | 107.9 |
| O-H | [O]S(=O)(=O)OCc1ccncc1 + [H] | 109.6 |
| C-H | O=S(=O)(O)OCc1[c]cncc1 + [H] | 113.7 |

### C#Cc1ccnc(C=C)c1

| bond | radicals formed | enthalpy of homolysis (kcal/mol) |
| --- | --- | --- |
| C-H | C#Cc1ccnc([C]=C)c1 + [H] | 106.4 |
| C-H | C#Cc1c[c]nc(C=C)c1 + [H] | 107.1 |
| C-H | [CH]=Cc1cc(C#C)ccn1 + [H] | 111.5 |
| C-C | C#Cc1c[c]ncc1 + [CH]=C | 112.8 |
| C-H | C#Cc1[c]c(C=C)ncc1 + [H] | 114.0 |
| C-H | C#Cc1[c]cnc(C=C)c1 + [H] | 115.0 |
| C-H | [C]#Cc1ccnc(C=C)c1 + [H] | 132.8 |
| C-C | [C]#C + C=Cc1c[c]ccn1 | 138.5 |

### O=C(Cc1ccc(C(F)(F)F)cc1)c1cccs1

| bond | radicals formed | enthalpy of homolysis (kcal/mol) |
| --- | --- | --- |
| C-C | O=[C]c1cccs1 + [CH2]c1ccc(C(F)(F)F)cc1 | 71.8 |
| C-H | O=C([CH]c1ccc(C(F)(F)F)cc1)c1cccs1 + [H] | 84.4 |
| C-C | [CH2]C(=O)c1cccs1 + FC(F)(F)c1cc[c]cc1 | 97.5 |
| C-C | O=[C]Cc1ccc(C(F)(F)F)cc1 + [c]1cccs1 | 105.0 |
| C-C | O=C(Cc1cc[c]cc1)c1cccs1 + F[C](F)F | 110.7 |
| C-H | O=C(Cc1[c]cc(C(F)(F)F)cc1)c1cccs1 + [H] | 113.1 |
| C-H | O=C(Cc1c[c]c(C(F)(F)F)cc1)c1cccs1 + [H] | 114.1 |
| C-H | O=C(Cc1ccc(C(F)(F)F)cc1)c1[c]ccs1 + [H] | 114.9 |
| C-H | O=C(Cc1ccc(C(F)(F)F)cc1)c1c[c]cs1 + [H] | 115.8 |
| C-H | O=C(Cc1ccc(C(F)(F)F)cc1)c1cc[c]s1 + [H] | 117.4 |
| C-F | O=C(Cc1ccc([C](F)F)cc1)c1cccs1 + [F] | 119.1 |

### On1cccc1

| bond | radicals formed | enthalpy of homolysis (kcal/mol) |
| --- | --- | --- |
| N-O | [OH] + C1=C[N]C=C1 | 52.1 |
| O-H | [O]n1cccc1 + [H] | 76.3 |
| C-H | On1c[c]cc1 + [H] | 119.2 |
| C-H | On1[c]ccc1 + [H] | 121.3 |